**Geometry (calculated, gas phase, Å, at the energy minimum)**

C#CC[C@@H](CC=O)CC(=O)OC, C9H12O3:

24
C9H12O3
H -0.1814 0.9430 -1.0669
C 2.3353 -0.5718 -2.1313
H 1.8548 -1.5635 0.8809
H 0.0503 -0.2043 1.7549
H -3.5074 -1.5495 -1.6469
H 2.1304 1.4300 0.2224
H 3.3397 1.5395 2.3769
C -1.7742 -0.1845 -0.2340
H 1.0889 2.1099 1.4446
H -4.3718 -0.5034 -0.5097
H -4.2837 -0.0530 -2.2358
H 0.3567 -1.8823 0.0294
H -0.9399 1.6522 0.3404
H 2.8150 -0.3535 -3.0528
O -2.0196 -1.1562 0.4352
C -0.5732 0.7106 -0.0755
C 0.5068 0.1168 0.8184
O -2.5728 0.2545 -1.2186
C 2.5361 0.8023 2.1993
C 1.5584 1.1745 1.1204
C -3.7619 -0.5203 -1.4090
O 2.4801 -0.2057 2.8611
C 1.1353 -1.1360 0.1843
C 1.7981 -0.8494 -1.0876

Rotational constants (GHz): 1.478, 0.505, 0.435

O=C[C@@H]1C[C@H](F)C(=O)O1, C5H5FO3:

14
C5H5FO3
H -0.7795 -1.4389 0.8815
O 1.9356 0.5733 -2.0263
C -0.6293 1.1555 1.3686
H -1.8638 0.7985 -0.3278
C -0.5547 -0.9418 -0.0577
F 1.6518 -0.7235 0.7622
C -0.8505 0.5603 -0.0114
C 0.9130 -0.9457 -0.3933
H -1.1176 -1.4095 -0.8639
H 1.2977 -1.8323 -0.8855
C 1.0743 0.3139 -1.2466
O 0.0501 1.1601 -0.9536
O -1.2579 0.7793 2.3226
H 0.1310 1.9510 1.4313

Rotational constants (GHz): 2.961, 1.337, 1.152

CC#CC[C@@](N)(O)C(C)=O, C7H11NO2:

21
C7H11NO2
H 1.5761 1.1008 0.2676
C -0.1613 -0.3943 -1.4276
C -0.1671 1.0028 -1.9676
O 0.7421 -2.1012 -0.0183
H -0.9150 1.0872 -2.7496
H -0.1004 -2.3706 -0.4121
O -1.0375 -1.1981 -1.6636
C -1.1339 0.5576 1.9032
H 2.1922 -1.5291 -2.0004
H 1.9265 -0.2743 1.3131
C -0.0704 0.3819 1.3625
C 1.1801 0.1578 0.6438
H -2.4083 0.2948 3.5590
C 1.0123 -0.8225 -0.5251
H -2.6304 1.8159 2.6937
H -3.2213 0.3083 1.9947
H 3.0160 -0.9531 -0.7294
C -2.4155 0.7559 2.5733
H 0.8197 1.2705 -2.3372
H -0.4218 1.6833 -1.1535
N 2.2178 -0.7733 -1.3266

Rotational constants (GHz): 1.895, 0.884, 0.798

C#Cc1cscc1NC(C)=O, C8H7NOS:

18
C8H7NOS
C -0.7639 -0.4045 3.1320
C 1.3615 1.5067 -0.7606
C -0.4170 -0.7322 -1.7574
C 0.6400 0.9801 1.3935
H -1.8122 -1.8226 -2.9228
C -1.3362 -1.9117 -1.9519
H 1.4845 1.4949 -1.8268
H 1.7333 2.4360 2.6173
N -0.2621 -0.3411 -0.4552
H -0.7766 -0.8298 0.2586
C 1.4964 2.0188 1.6543
H -2.0933 -1.9842 -1.1738
C 0.5653 0.6874 -0.0094
C -0.1034 0.2546 2.3642
H -1.3319 -0.9668 3.8310
S 2.1972 2.6276 0.2299
O 0.1598 -0.1889 -2.6789
H -0.7412 -2.8243 -1.9440

Rotational constants (GHz): 1.318, 0.767, 0.486